**Electron affinities of radicals (computed, isolated molecules, 298.15 K, machine-learned potential, ±0.5 kcal/mol)**

radical	anion	electron affinity (kcal/mol)
[CH2]C(=O)OC1COC([N+](=O)[O-])C1	[CH2-]C(=O)OC1COC([N+](=O)[O-])C1	52.4
COC[CH]C(=O)CO	COC[CH-]C(=O)CO	55.6
COCCC(=O)[CH]O	COCCC(=O)[CH-]O	35.5
COCCC(=O)C[O]	COCCC(=O)C[O-]	54.2
COC(=O)[C](N)C(=O)NCSC	COC(=O)[C-](N)C(=O)NCSC	42.8
COC(=O)C([NH])C(=O)NCSC	COC(=O)C([NH-])C(=O)NCSC	46.8
COC(=O)C(N)C(=O)[N]CSC	COC(=O)C(N)C(=O)[N-]CSC	77.0